Bird cut from silver chloride, Ag16Cl16, computed

Root-mean-square spreads of the atoms along three axes (Å): as cut 4.4 × 3.3 × 1.7, relaxed 3.1 × 2.3 × 1.7

Energy released: 13.2 eV, ±2%


Bracelet cut from potassium bromide, K19Br19

Root-mean-square spreads of the atoms along three axes (Å): as cut 7.3 × 6.1 × 1.2, relaxed 5.0 × 3.3 × 1.8

Energy released: 16.2 eV, ±2%


Letter cut from potassium bromide, K12Br12

Root-mean-square spreads of the atoms along three axes (Å): as cut 4.8 × 2.5 × 1.5, relaxed 3.5 × 2.6 × 1.6

Energy released: 5.9 eV, ±2%

As cut (Å):
Br (0.01, -0.02, 3.21); K (-0.01, 0.03, 6.44); Br (-0.01, 0.03, 9.57); K (-0.01, 0.03, 12.77); Br (0.02, 0.04, 16.01); Br (-0.00, 3.19, -0.00); K (0.04, 3.17, 3.20); Br (0.01, 3.20, 6.39); K (-0.02, 3.18, 9.61); Br (0.00, 3.20, 12.81); K (-0.01, 3.19, 16.04); K (3.18, 0.00, 3.20); Br (3.16, 0.02, 6.41); K (3.20, -0.00, 9.59); Br (3.21, -0.03, 12.81); K (3.25, -0.02, 16.00); Br (3.22, 3.19, 9.55); Br (3.21, 3.21, 16.01); K (6.40, -0.02, 6.41); Br (6.38, 0.03, 9.59); K (6.40, -0.03, 12.79); Br (6.39, -0.01, 16.02); K (6.40, 3.21, 9.62); K (6.42, 3.21, 16.03)

Relaxed (Å):
Br 0.61 -0.34 5.55
K -2.17 0.48 6.71
Br -1.29 0.30 9.70
K -0.15 0.41 12.67
Br 0.93 0.34 15.63
Br 4.15 2.31 4.38
K 1.21 2.87 5.39
Br -1.69 3.50 6.46
K -0.69 3.46 9.44
Br 0.35 3.59 12.45
K 1.48 3.35 15.34
K 3.59 -0.70 4.67
Br 4.71 -0.91 7.56
K 1.70 -0.27 8.60
Br 2.78 -0.26 11.61
K 3.87 -0.22 14.62
Br 2.29 2.92 8.40
Br 4.46 2.99 14.47
K 5.21 2.26 7.34
Br 6.36 2.37 10.30
K 5.75 -0.78 10.56
Br 6.78 -0.82 13.53
K 3.36 2.94 11.42
K 7.24 2.21 13.29


Rocket cut from potassium bromide, K23Br23

Root-mean-square spreads of the atoms along three axes (Å): as cut 7.5 × 3.1 × 2.7, relaxed 5.5 × 2.8 × 2.2

Energy released: 15.0 eV, ±2%